# Reaction thermochemistry, computed (gas phase, 298.15 K, from a machine-learned potential, ±4 kJ/mol)

| reaction | type | ΔH (kJ/mol) | Gibbs energy of reaction (kJ/mol) |
| --- | --- | --- | --- |
| c1cc(CC2CCC2)cc(C2CCC2)c1 + [H][H] -> CCC(C)c1cccc(CC2CCC2)c1 | opening of the four-membered ring with hydrogen | -151 | -120 |
| c1cc(CC2CCC2)cc(C2CCC2)c1 + O[N+](=O)[O-] -> O=[N+]([O-])c1ccc(CC2CCC2)cc1C1CCC1 + O | nitration of the aromatic ring with nitric acid | -126 | -119 |
| c1cc(CC2CCC2)cc(C2CCC2)c1 + ClCl -> Clc1ccc(C2CCC2)cc1CC1CCC1 + Cl | chlorination of the aromatic ring | -130 | -127 |
| c1cc(CC2CCC2)cc(C2CCC2)c1 + [H][H] -> CCC(C)Cc1cccc(C2CCC2)c1 | opening of the four-membered ring with hydrogen | -149 | -119 |